Calculated conformers of O[C@@H](c1ccccn1)C1CCCCC1 (gas phase, atoms numbered as in the SMILES, hydrogens last, ±0.1 kcal/mol)

| conformer | shape | relative energy (kcal/mol) |
| --- | --- | --- |
| 1 | H15-O1-C2-C3 -34°; O1-C2-C3-C4 -142°; O1-C2-C9-C10 56°; C2 on C9 equatorial; hydrogen bond O1-H···N8 2.11 Å | 0.00 |
| 2 | H15-O1-C2-C3 -22°; O1-C2-C3-C4 -155°; O1-C2-C9-C10 167°; C2 on C9 equatorial; hydrogen bond O1-H···N8 2.01 Å | 0.12 |
| 3 | H15-O1-C2-C3 -35°; O1-C2-C3-C4 -141°; O1-C2-C9-C10 179°; C2 on C9 axial; hydrogen bond O1-H···N8 2.11 Å | 1.42 |
| 4 | H15-O1-C2-C3 63°; O1-C2-C3-C4 31°; O1-C2-C9-C10 174°; C2 on C9 equatorial | 2.16 |
| 5 | H15-O1-C2-C3 -95°; O1-C2-C3-C4 40°; O1-C2-C9-C10 58°; C2 on C9 equatorial | 3.93 |